Electron affinities of radicals (calculated, gas phase, 298.15 K, ±0.5 kcal/mol):

| radical | anion | electron affinity (kcal/mol) |
| --- | --- | --- |
| [CH2]C(=O)c1nnc[nH]1 | [CH2-]C(=O)c1nnc[nH]1 | 57.3 |
| CC(=O)C1=NN=C[N]1 | CC(=O)c1nnc[n-]1 | 91.3 |
| O=C([CH]O)CCCO | O=C([CH-]O)CCCO | 45.0 |
| [O]CC(=O)CCCO | O=C(C[O-])CCCO | 68.7 |
| O=C([CH]CCO)CO | O=C([CH-]CCO)CO | 59.4 |
| [O]CCCC(=O)CO | O=C(CO)CCC[O-] | 68.5 |
| [CH2]C(=O)OCC=CCN | [CH2-]C(=O)OCC=CCN | 45.2 |
| CC(=O)OCC=CC[NH] | CC(=O)OCC=CC[NH-] | 24.6 |
| [NH]CC(Br)CO | [NH-]CC(Br)CO | 47.2 |
| NCC(Br)C[O] | NCC(Br)C[O-] | 60.7 |
| ClC1=CC=N[N]1 | Clc1ccn[n-]1 | 74.3 |
| [O]CC1CCN(CO)C1 | [O-]CC1CCN(CO)C1 | 48.8 |
| [O]CN1CCC(CO)C1 | [O-]CN1CCC(CO)C1 | 55.7 |
| CP(C)C1=CN=N[N]1 | CP(C)c1cnn[n-]1 | 76.0 |
| [C]#CCC=CC(=O)CC | [C-]#CCC=CC(=O)CC | 74.5 |